## Reaction energies (calculated, gas phase, 298.15 K, from a machine-learned potential, ±2 kJ/mol)

reaction: type; ΔH (kJ/mol)
- COCN=CCN + hydrogen ([H][H]) → COCNCCN: hydrogenation of the C=N bond; -97.3
- COCN=CCN + methane (C) → C=NCOC + ethylamine (CCN): exchange of groups with methane; 35.4
- COCN=CCNC(C)=O + methane (C) → C=NCOC + CCNC(C)=O: exchange of groups with methane; 41.0
- COCN=CCNC(C)=O + hydrogen ([H][H]) → COCNCCNC(C)=O: hydrogenation of the C=N bond; -91.6